# Computed bonds broken and formed (gas phase, 298.15 K, bond dissociation enthalpies in kcal/mol, machine-learned potential, ±0.5 kcal/mol)

CCOC1COSC1 + ClCl -> Cl + ClCCOC1COSC1: ΔH -27.1 kcal/mol
  broken: H-C in CCOC1COSC1 102.7, Cl-Cl in ClCl 57.8
  formed: H-Cl in Cl 103.0, C-Cl in ClCCOC1COSC1 84.6

O=C1CCCCC1O + OO -> O=C1CC(O)CCC1O + O: ΔH -64.7 kcal/mol
  broken: C-H in O=C1CCCCC1O 99.0, O-O in OO 50.1
  formed: C-O in O=C1CC(O)CCC1O 95.2, H-O in O 118.6